Binding of pairs of molecules (computed, isolated molecules, best geometry found, against the relaxed molecules far apart, from a machine-learned potential, ±0.1 kcal/mol)

pair                                                          energy gained on contact (kcal/mol)  closest contact
dimethyl sulfoxide (CS(C)=O) with 2-pyridone (O=c1cccc[nH]1)  16.0                                 O···H 1.76 Å
N#CCCC=S with ethanol (CCO)                                   6.5                                  H···H 2.52 Å
pyridine (c1ccncc1) with bromine (BrBr)                       9.2                                  N···Br 2.46 Å
COC[C@@H]1C=N1 with acetonitrile (CC#N)                       5.4                                  H···N 2.55 Å
ON1C=CCC1 with ethylene (C=C)                                 3.7                                  H···C 2.42 Å
methylammonium (C[NH3+]) with ethylene glycol (OCCO)          28.7                                 H···O 1.80 Å
pyridine (c1ccncc1) with cyclopentadiene (C1=CCC=C1)          3.8                                  H···H 2.42 Å
C#CC=C=C with ammonia (N)                                     3.5                                  H···N 2.29 Å
water (O) with acetonitrile (CC#N)                            4.8                                  H···N 2.07 Å
dimethylamine (CNC) with cyclopentane (C1CCCC1)               2.5                                  H···H 2.29 Å
CC(Cl)Cl with methanol (CO)                                   4.6                                  H···O 2.49 Å
C=C=C[C@@H]1CO1 with chloromethane (CCl)                      4.2                                  O···H 2.37 Å